## Vibrations, calculated (isolated molecules, harmonic)

### O=Cc1cc([C@H](CCO)c2ccc(F)nc2)on1, C12H11FN2O3

Vibrational wavenumbers, cm⁻¹: 23, 33, 45, 67, 82, 102, 130, 156, 168, 181, 217, 247, 266, 315, 351, 368, 423, 443, 458, 481, 515, 554, 588, 646, 657, 698, 738, 756, 774, 814, 832, 853, 865, 892, 927, 955, 971, 996, 1007, 1013, 1022, 1041, 1075, 1081, 1107, 1145, 1146, 1188, 1224, 1241, 1279, 1283, 1297, 1307, 1328, 1330, 1354, 1386, 1391, 1435, 1457, 1482, 1485, 1509, 1527, 1529, 1632, 1639, 1647, 1762, 2995, 3019, 3048, 3064, 3086, 3105, 3176, 3196, 3226, 3289, 3860
Zero-point energy: 5.951 eV
Entropy at 298.15 K (vibrations below 60 cm^-1 counted as 60): 541.0 J/(mol K)
Rotational constants (GHz): 0.585, 0.239, 0.195

### O=Cc1cc(CC[C@]23CC[C@H]2CCS3)c(O[C@@H]2CS[C@H](F)C2)cn1, C18H22FNO2S2

Vibrational wavenumbers, cm⁻¹: 28, 32, 34, 44, 57, 72, 84, 91, 111, 118, 128, 156, 185, 200, 208, 229, 244, 273, 306, 320, 340, 360, 363, 384, 401, 405, 468, 472, 487, 510, 543, 571, 585, 611, 641, 660, 672, 691, 703, 737, 758, 768, 783, 794, 804, 830, 846, 851, 860, 895, 908, 915, 932, 942, 951, 955, 977, 985, 986, 1016, 1022, 1024, 1030, 1066, 1070, 1075, 1096, 1098, 1116, 1145, 1164, 1178, 1189, 1213, 1217, 1225, 1228, 1246, 1254, 1263, 1267, 1275, 1292, 1294, 1302, 1310, 1313, 1319, 1341, 1342, 1346, 1362, 1364, 1369, 1389, 1394, 1398, 1431, 1462, 1475, 1479, 1480, 1483, 1493, 1495, 1505, 1528, 1605, 1638, 1755, 2972, 3021, 3039, 3040, 3045, 3047, 3062, 3065, 3067, 3070, 3080, 3089, 3091, 3113, 3114, 3119, 3121, 3126, 3132, 3143, 3191, 3195
Zero-point energy: 10.206 eV
Entropy at 298.15 K (vibrations below 60 cm^-1 counted as 60): 657.2 J/(mol K)
Rotational constants (GHz): 0.275, 0.160, 0.113

### O=Cc1cc(CC[C@]23CC[C@H]2CCS3)c(O[C@@H]2CS[C@@H](F)C2)cn1, C18H22FNO2S2

Vibrational wavenumbers, cm⁻¹: 25, 30, 40, 46, 58, 67, 79, 88, 106, 125, 137, 153, 182, 193, 207, 236, 249, 288, 314, 321, 346, 360, 374, 398, 418, 425, 448, 479, 488, 506, 518, 550, 551, 606, 629, 635, 656, 671, 702, 740, 764, 766, 776, 790, 806, 830, 853, 872, 889, 900, 911, 914, 932, 935, 946, 957, 977, 986, 1008, 1020, 1022, 1024, 1045, 1055, 1072, 1085, 1093, 1110, 1134, 1148, 1154, 1159, 1190, 1194, 1212, 1226, 1237, 1242, 1253, 1256, 1260, 1278, 1282, 1294, 1300, 1307, 1312, 1316, 1330, 1342, 1358, 1362, 1374, 1375, 1378, 1394, 1407, 1432, 1472, 1478, 1479, 1483, 1494, 1497, 1502, 1508, 1527, 1606, 1636, 1755, 2976, 3014, 3040, 3054, 3055, 3057, 3064, 3067, 3068, 3069, 3071, 3072, 3090, 3118, 3122, 3124, 3124, 3132, 3135, 3139, 3186, 3195
Zero-point energy: 10.210 eV
Entropy at 298.15 K (vibrations below 60 cm^-1 counted as 60): 658.0 J/(mol K)
Rotational constants (GHz): 0.225, 0.172, 0.113

### O=Cc1cc(Cl)[nH]c1/N=N/c1ccnnc1, C9H6ClN5O

Vibrational wavenumbers, cm⁻¹: 15, 53, 57, 104, 131, 158, 169, 174, 263, 276, 280, 348, 380, 409, 450, 475, 530, 569, 593, 625, 648, 668, 698, 758, 761, 840, 859, 875, 938, 956, 974, 994, 1004, 1012, 1062, 1104, 1120, 1153, 1178, 1211, 1247, 1308, 1364, 1391, 1404, 1416, 1453, 1472, 1493, 1504, 1592, 1602, 1630, 1740, 2990, 3196, 3214, 3219, 3281, 3649
Zero-point energy: 4.032 eV
Entropy at 298.15 K (vibrations below 60 cm^-1 counted as 60): 491.4 J/(mol K)
Rotational constants (GHz): 0.858, 0.218, 0.174

### O=Cc1cc(Cl)ncn1, C5H3ClN2O

Vibrational wavenumbers, cm⁻¹: 104, 150, 162, 234, 334, 430, 438, 466, 577, 666, 757, 770, 904, 924, 989, 1003, 1023, 1115, 1207, 1237, 1317, 1353, 1390, 1483, 1589, 1610, 1769, 2997, 3206, 3235
Zero-point energy: 2.073 eV
Entropy at 298.15 K (vibrations below 60 cm^-1 counted as 60): 362.2 J/(mol K)
Rotational constants (GHz): 2.603, 0.966, 0.705

### O=Cc1cc(F)nn1C(F)(F)F, C5H2F4N2O

Vibrational wavenumbers, cm⁻¹: 17, 80, 140, 146, 198, 199, 348, 356, 374, 419, 464, 513, 582, 613, 657, 686, 721, 753, 838, 844, 999, 1031, 1075, 1163, 1215, 1216, 1308, 1356, 1402, 1432, 1502, 1525, 1614, 1750, 3010, 3294
Zero-point energy: 2.098 eV
Entropy at 298.15 K (vibrations below 60 cm^-1 counted as 60): 414.4 J/(mol K)
Rotational constants (GHz): 1.159, 0.874, 0.545